## Bond dissociation enthalpy by substituent, calculated (gas phase, 298.15 K, ±0.03 eV)

substituent: molecule; product; bond dissociation enthalpy (eV)
dimethylamino: COC(=O)c1cc(N(C)C)ccn1; COC(=O)c1[c]c(N(C)C)ccn1 + [H]; 4.923
acetyl: COC(=O)c1cc(C(C)=O)ccn1; COC(=O)c1[c]c(C(C)=O)ccn1 + [H]; 4.948
methylthio: COC(=O)c1cc(SC)ccn1; COC(=O)c1[c]c(SC)ccn1 + [H]; 4.952
cyclopropyl: COC(=O)c1cc(C2CC2)ccn1; COC(=O)c1[c]c(C2CC2)ccn1 + [H]; 4.953
vinyl: C=Cc1ccnc(C(=O)OC)c1; C=Cc1[c]c(C(=O)OC)ncc1 + [H]; 4.957
phenyl: COC(=O)c1cc(-c2ccccc2)ccn1; COC(=O)c1[c]c(-c2ccccc2)ccn1 + [H]; 4.969
aminomethyl: COC(=O)c1cc(CN)ccn1; COC(=O)c1[c]c(CN)ccn1 + [H]; 4.969
ethyl: CCc1ccnc(C(=O)OC)c1; CCc1[c]c(C(=O)OC)ncc1 + [H]; 4.971
methyl: COC(=O)c1cc(C)ccn1; COC(=O)c1[c]c(C)ccn1 + [H]; 4.974
hydroxymethyl: COC(=O)c1cc(CO)ccn1; COC(=O)c1[c]c(CO)ccn1 + [H]; 4.975
H: 2-methoxycarbonylpyridine (COC(=O)c1ccccn1); COC(=O)c1[c]cccn1 + [H]; 4.979
mercapto: COC(=O)c1cc(S)ccn1; COC(=O)c1[c]c(S)ccn1 + [H]; 4.984
acetamido: COC(=O)c1cc(NC(C)=O)ccn1; COC(=O)c1[c]c(NC(C)=O)ccn1 + [H]; 4.989
methylsulfonyl: COC(=O)c1cc(S(C)(=O)=O)ccn1; COC(=O)c1[c]c(S(C)(=O)=O)ccn1 + [H]; 5.028
ethynyl: C#Cc1ccnc(C(=O)OC)c1; C#Cc1[c]c(C(=O)OC)ncc1 + [H]; 5.036
acetoxy: COC(=O)c1cc(OC(C)=O)ccn1; COC(=O)c1[c]c(OC(C)=O)ccn1 + [H]; 5.037
chloro: COC(=O)c1cc(Cl)ccn1; COC(=O)c1[c]c(Cl)ccn1 + [H]; 5.057
cyano: COC(=O)c1cc(C#N)ccn1; COC(=O)c1[c]c(C#N)ccn1 + [H]; 5.058
fluoro: COC(=O)c1cc(F)ccn1; COC(=O)c1[c]c(F)ccn1 + [H]; 5.092
nitro: COC(=O)c1cc([N+](=O)[O-])ccn1; COC(=O)c1[c]c([N+](=O)[O-])ccn1 + [H]; 5.106

fluoro: O=C(NCc1ccccc1)OCF; O=[C]NCc1ccccc1 + [O]CF; 4.122
chloro: O=C(NCc1ccccc1)OCCl; O=[C]NCc1ccccc1 + [O]CCl; 4.190
methylthio: CSCOC(=O)NCc1ccccc1; CSC[O] + O=[C]NCc1ccccc1; 4.203
amino: NCOC(=O)NCc1ccccc1; NC[O] + O=[C]NCc1ccccc1; 4.279
tert-butyl: CC(C)(C)COC(=O)NCc1ccccc1; CC(C)(C)C[O] + O=[C]NCc1ccccc1; 4.283
mercapto: O=C(NCc1ccccc1)OCS; O=[C]NCc1ccccc1 + [O]CS; 4.305
hydroxy: O=C(NCc1ccccc1)OCO; O=[C]NCc1ccccc1 + [O]CO; 4.311
isopropyl: CC(C)COC(=O)NCc1ccccc1; CC(C)C[O] + O=[C]NCc1ccccc1; 4.313
ethyl: CCCOC(=O)NCc1ccccc1; CCC[O] + O=[C]NCc1ccccc1; 4.314
H: COC(=O)NCc1ccccc1; C[O] + O=[C]NCc1ccccc1; 4.316
cyclopropyl: O=C(NCc1ccccc1)OCC1CC1; O=[C]NCc1ccccc1 + [O]CC1CC1; 4.317
methyl: CCOC(=O)NCc1ccccc1; CC[O] + O=[C]NCc1ccccc1; 4.318
aminomethyl: NCCOC(=O)NCc1ccccc1; NCC[O] + O=[C]NCc1ccccc1; 4.324
dimethylamino: CN(C)COC(=O)NCc1ccccc1; CN(C)C[O] + O=[C]NCc1ccccc1; 4.324
trifluoromethyl: O=C(NCc1ccccc1)OCC(F)(F)F; O=[C]NCc1ccccc1 + [O]CC(F)(F)F; 4.331
phenyl: O=C(NCc1ccccc1)OCc1ccccc1; O=[C]NCc1ccccc1 + [O]Cc1ccccc1; 4.338
cyano: N#CCOC(=O)NCc1ccccc1; N#CC[O] + O=[C]NCc1ccccc1; 4.352
formyl: O=CCOC(=O)NCc1ccccc1; [O]CC=O + O=[C]NCc1ccccc1; 4.353
methylsulfonyl: CS(=O)(=O)COC(=O)NCc1ccccc1; CS(=O)(=O)C[O] + O=[C]NCc1ccccc1; 4.370
acetamido: CC(=O)NCOC(=O)NCc1ccccc1; CC(=O)NC[O] + O=[C]NCc1ccccc1; 4.414

dimethylamino: CC(=O)Oc1cccc(S(=O)(=O)NCN(C)C)c1; CC(=O)Oc1c[c]cc(S(=O)(=O)NCN(C)C)c1 + [H]; 4.904
aminomethyl: CC(=O)Oc1cccc(S(=O)(=O)NCCN)c1; CC(=O)Oc1c[c]cc(S(=O)(=O)NCCN)c1 + [H]; 4.913
isopropyl: CC(=O)Oc1cccc(S(=O)(=O)NCC(C)C)c1; CC(=O)Oc1c[c]cc(S(=O)(=O)NCC(C)C)c1 + [H]; 4.914
cyclopropyl: CC(=O)Oc1cccc(S(=O)(=O)NCC2CC2)c1; CC(=O)Oc1c[c]cc(S(=O)(=O)NCC2CC2)c1 + [H]; 4.915
ethyl: CCCNS(=O)(=O)c1cccc(OC(C)=O)c1; CCCNS(=O)(=O)c1c[c]cc(OC(C)=O)c1 + [H]; 4.915
H: CNS(=O)(=O)c1cccc(OC(C)=O)c1; CNS(=O)(=O)c1c[c]cc(OC(C)=O)c1 + [H]; 4.916
methyl: CCNS(=O)(=O)c1cccc(OC(C)=O)c1; CCNS(=O)(=O)c1c[c]cc(OC(C)=O)c1 + [H]; 4.916
methoxy: COCNS(=O)(=O)c1cccc(OC(C)=O)c1; COCNS(=O)(=O)c1c[c]cc(OC(C)=O)c1 + [H]; 4.917
hydroxymethyl: CC(=O)Oc1cccc(S(=O)(=O)NCCO)c1; CC(=O)Oc1c[c]cc(S(=O)(=O)NCCO)c1 + [H]; 4.918
mercapto: CC(=O)Oc1cccc(S(=O)(=O)NCS)c1; CC(=O)Oc1c[c]cc(S(=O)(=O)NCS)c1 + [H]; 4.920
hydroxy: CC(=O)Oc1cccc(S(=O)(=O)NCO)c1; CC(=O)Oc1c[c]cc(S(=O)(=O)NCO)c1 + [H]; 4.920
ethynyl: C#CCNS(=O)(=O)c1cccc(OC(C)=O)c1; C#CCNS(=O)(=O)c1c[c]cc(OC(C)=O)c1 + [H]; 4.920
carboxy: CC(=O)Oc1cccc(S(=O)(=O)NCC(=O)O)c1; CC(=O)Oc1c[c]cc(S(=O)(=O)NCC(=O)O)c1 + [H]; 4.921
chloro: CC(=O)Oc1cccc(S(=O)(=O)NCCl)c1; CC(=O)Oc1c[c]cc(S(=O)(=O)NCCl)c1 + [H]; 4.922
formyl: CC(=O)Oc1cccc(S(=O)(=O)NCC=O)c1; CC(=O)Oc1c[c]cc(S(=O)(=O)NCC=O)c1 + [H]; 4.922
bromo: CC(=O)Oc1cccc(S(=O)(=O)NCBr)c1; CC(=O)Oc1c[c]cc(S(=O)(=O)NCBr)c1 + [H]; 4.922
fluoro: CC(=O)Oc1cccc(S(=O)(=O)NCF)c1; CC(=O)Oc1c[c]cc(S(=O)(=O)NCF)c1 + [H]; 4.923
acetyl: CC(=O)CNS(=O)(=O)c1cccc(OC(C)=O)c1; CC(=O)CNS(=O)(=O)c1c[c]cc(OC(C)=O)c1 + [H]; 4.924
cyano: CC(=O)Oc1cccc(S(=O)(=O)NCC#N)c1; CC(=O)Oc1c[c]cc(S(=O)(=O)NCC#N)c1 + [H]; 4.926
nitro: CC(=O)Oc1cccc(S(=O)(=O)NC[N+](=O)[O-])c1; CC(=O)Oc1c[c]cc(S(=O)(=O)NC[N+](=O)[O-])c1 + [H]; 4.934